Computed forces (±0.009 eV/Å), one bond to hydrogen stretched or pressed. Atoms in the order of the SMILES, hydrogens last

molecule	bond	relaxed length (Å)	length (Å)	force on H, away from its neighbour (eV/Å)	energy above the relaxed shape (eV)
CC(C)[C@@H](CC=O)C[Si](C)(C)C	C1–H14	1.091	1.310	-3.893	0.522
CC(C)c1cccc(/C=C\P(C)C)c1	C13–H31	1.090	1.417	-4.390	0.981